## Computed bond dissociation enthalpy by substituent (gas phase, 298.15 K, from a machine-learned potential, ±0.4 kcal/mol)

| substituent | molecule | product | bond dissociation enthalpy (kcal/mol) |
| --- | --- | --- | --- |
| 2-thienyl | N#CCc1cccs1 | [C]#N + [CH2]c1cccs1 | 103.3 |
| 4-nitrophenyl | N#CCc1ccc([N+](=O)[O-])cc1 | [C]#N + [CH2]c1ccc([N+](=O)[O-])cc1 | 105.0 |
| propynyl | CC#CCC#N | [CH2]C#CC + [C]#N | 105.7 |
| cyano | N#CCC#N | [C]#N + [CH2]C#N | 105.8 |
| vinyl | C=CCC#N | [CH2]C=C + [C]#N | 105.9 |
| 4-(trifluoromethyl)phenyl | N#CCc1ccc(C(F)(F)F)cc1 | [C]#N + [CH2]c1ccc(C(F)(F)F)cc1 | 106.1 |
| 4-pyridyl | N#CCc1ccncc1 | [C]#N + [CH2]c1ccncc1 | 106.8 |
| 4-fluorophenyl | N#CCc1ccc(F)cc1 | [C]#N + [CH2]c1ccc(F)cc1 | 106.8 |
| isopropenyl | C=C(C)CC#N | [CH2]C(=C)C + [C]#N | 107.6 |
| 4-methoxyphenyl | COc1ccc(CC#N)cc1 | [CH2]c1ccc(OC)cc1 + [C]#N | 107.7 |
| formyl | N#CCC=O | [C]#N + [CH2]C=O | 110.3 |
| acetamido | CC(=O)NCC#N | [CH2]NC(C)=O + [C]#N | 110.3 |
| mercapto | N#CCS | [C]#N + [CH2]S | 110.8 |
| methylthio | CSCC#N | [CH2]SC + [C]#N | 111.0 |
| dimethylamino | CN(C)CC#N | [CH2]N(C)C + [C]#N | 111.9 |
| carboxy | N#CCC(=O)O | [C]#N + [CH2]C(=O)O | 112.2 |
| acetyl | CC(=O)CC#N | [CH2]C(C)=O + [C]#N | 112.8 |
| trifluoromethoxy | N#CCOC(F)(F)F | [C]#N + [CH2]OC(F)(F)F | 113.0 |
| phenoxy | N#CCOc1ccccc1 | [C]#N + [CH2]Oc1ccccc1 | 113.1 |
| hydroxy | N#CCO | [C]#N + [CH2]O | 113.4 |
| methoxy | COCC#N | [CH2]OC + [C]#N | 113.7 |
| fluoro | N#CCF | [C]#N + [CH2]F | 115.4 |
| carbamoyl | N#CCC(N)=O | [C]#N + [CH2]C(N)=O | 116.4 |
| oxiranyl | N#CCC1CO1 | [C]#N + [CH2]C1CO1 | 117.2 |
| dimethylphosphino | CP(C)CC#N | [CH2]P(C)C + [C]#N | 117.8 |
| trifluoromethyl | N#CCC(F)(F)F | [C]#N + [CH2]C(F)(F)F | 118.1 |
| cyanomethyl | N#CCCC#N | [C]#N + [CH2]CC#N | 119.0 |
| silyl | N#CC[SiH3] | [C]#N + [CH2][SiH3] | 119.4 |
| dihydroxyboryl | N#CCB(O)O | [C]#N + [CH2]B(O)O | 119.9 |
| fluoromethyl | N#CCCF | [C]#N + [CH2]CF | 120.0 |
| carboxymethyl | N#CCCC(=O)O | [C]#N + [CH2]CC(=O)O | 120.2 |
| methyl | CCC#N | [CH2]C + [C]#N | 120.7 |
| cyclobutyl | N#CCC1CCC1 | [C]#N + [CH2]C1CCC1 | 120.9 |
| 2-oxopropyl | CC(=O)CCC#N | [CH2]CC(C)=O + [C]#N | 121.0 |
| allyl | C=CCCC#N | [CH2]CC=C + [C]#N | 121.1 |
| benzyl | N#CCCc1ccccc1 | [C]#N + [CH2]Cc1ccccc1 | 121.4 |
| hydroxymethyl | N#CCCO | [C]#N + [CH2]CO | 121.5 |
| ethyl | CCCC#N | [CH2]CC + [C]#N | 121.5 |
| H | CC#N | [CH3] + [C]#N | 122.3 |
| tert-butyl | CC(C)(C)CC#N | [CH2]C(C)(C)C + [C]#N | 123.0 |